Calculated geometry (gas phase, Å, at the energy minimum)

13
C4H6N2O
C -1.058 0.037 0.645
N 2.495 -1.065 -1.147
H 2.108 -1.483 -1.981
H 0.652 -0.459 1.809
H -2.561 0.579 -0.868
H -1.808 -0.118 1.414
O -1.108 -0.909 -0.418
N 1.263 0.619 0.110
H 0.246 1.258 1.795
C 0.313 0.365 1.177
C 1.788 -0.270 -0.540
H -0.823 0.999 -1.314
C -1.504 0.447 -0.681

Structure: N=C=NC[C@H]1CO1

10
C3H4N2O
N 0.761 0.306 -0.841
H -1.099 -1.668 -2.313
C -0.133 -0.159 1.421
H 1.613 0.940 0.937
N -0.924 -0.673 -2.299
C 0.624 0.776 0.508
O -0.698 -1.153 1.048
H 0.112 1.744 0.540
C -0.113 -0.255 -1.483
H -0.142 0.143 2.483

Structure: N=C=NCC=O

11
C3H5FN2
C -0.382 1.411 0.254
H -0.742 2.302 -0.259
N 0.038 -2.800 0.241
H 1.258 1.162 -1.067
H 0.194 1.692 1.134
C 0.439 0.559 -0.678
H -0.583 -3.032 1.004
N 1.006 -0.576 0.030
C 0.438 -1.644 0.172
H -0.181 0.234 -1.515
F -1.486 0.691 0.684

Structure: N=C=NCCF

13
C3H7N3
C 1.260 -0.200 -0.649
N -0.242 0.376 1.173
H 0.831 -1.900 -1.700
C 0.483 0.912 0.024
N 0.333 -1.200 -1.167
C -1.442 0.464 1.349
H 1.988 -0.600 0.064
H -3.279 -0.063 1.386
H 1.811 0.228 -1.487
H -0.105 -1.682 -0.393
H -0.202 1.367 -0.692
H 1.172 1.671 0.393
N -2.609 0.625 1.699

Structure: N=C=NCCN

8
C2H3ClN2
Cl -1.590 -0.940 0.788
H 2.041 0.864 1.797
H -1.717 0.567 -1.002
H -1.054 -1.008 -1.492
N 0.306 0.318 -0.690
C -1.016 -0.220 -0.747
N 1.960 0.150 1.088
C 1.069 0.268 0.258

Structure: N=C=NCCl

8
C2H3FN2
C 0.985 -0.651 -0.475
N 0.427 0.629 -0.188
H 1.898 -0.781 0.101
C -0.700 0.827 0.234
H 1.190 -0.719 -1.540
N -1.845 1.148 0.517
H -2.084 1.226 1.495
F 0.129 -1.680 -0.144

Structure: N=C=NCF